**Reaction energies (calculated, isolated molecules, 298.15 K, ±0.7 kcal/mol)**

| reaction | type | reaction enthalpy (kcal/mol) |
| --- | --- | --- |
| NCC1CCCC1S + ClCl (chlorine) → NCC1CCC(Cl)C1S + Cl (hydrogen chloride) | chlorination of a saturated carbon | -31.1 |
| NCC1CCCC1S + ClCl (chlorine) → NC(Cl)C1CCCC1S + Cl (hydrogen chloride) | chlorination of a saturated carbon | -36.6 |
| O=C(O)C1CCCC1C(=O)O → O=C(O)C1CCCC1 (carboxycyclopentane) + O=C=O (carbon dioxide) | loss of carbon dioxide | -5.0 |
| O=C(O)C1CCCC1C(=O)O + ClCl (chlorine) → O=C(O)C1CCC(Cl)C1C(=O)O + Cl (hydrogen chloride) | chlorination of a saturated carbon | -28.8 |
| O=C(O)C1CCCC1C(F)(F)F → FC(F)(F)C1CCCC1 (trifluoromethylcyclopentane) + O=C=O (carbon dioxide) | loss of carbon dioxide | -5.0 |
| O=C(O)C1CCCC1C(F)(F)F + ClCl (chlorine) → O=C(O)C1C(Cl)CCC1C(F)(F)F + Cl (hydrogen chloride) | chlorination of a saturated carbon | -28.5 |
| O=C(O)C1CCCC1C1CC1 + ClCl (chlorine) → O=C(O)C1(Cl)CCCC1C1CC1 + Cl (hydrogen chloride) | chlorination of a saturated carbon | -27.9 |
| O=C(O)C1CCCC1C1CC1 + ClCl (chlorine) → O=C(O)C1CCC(Cl)C1C1CC1 + Cl (hydrogen chloride) | chlorination of a saturated carbon | -32.2 |